Conformers of COc1ccc(CC(=O)/C=C(\O)C(F)F)cc1 (calculated, gas phase, atoms numbered as in the SMILES, hydrogens last, ±0.1 kcal/mol):

conformer: shape, relative energy (kcal/mol)
1: C1-O2-C3-C4 -1°; C5-C6-C7-C8 -114°; C6-C7-C8-O9 -118°; C7-C8-C10-C11 179°; C10-C11-O12-H26 -1°; hydrogen bond O12-H···O9 1.67 Å, 0.00
2: C1-O2-C3-C4 -180°; C5-C6-C7-C8 108°; C6-C7-C8-O9 106°; C7-C8-C10-C11 178°; C10-C11-O12-H26 1°; hydrogen bond O12-H···O9 1.67 Å, 0.05
3: C1-O2-C3-C4 -180°; C5-C6-C7-C8 -68°; C6-C7-C8-O9 107°; C7-C8-C10-C11 179°; C10-C11-O12-H26 -1°; hydrogen bond O12-H···O9 1.67 Å, 0.05
4: C1-O2-C3-C4 -1°; C5-C6-C7-C8 68°; C6-C7-C8-O9 -121°; C7-C8-C10-C11 -180°; C10-C11-O12-H26 -1°; hydrogen bond O12-H···O9 1.67 Å, 0.08
5: C1-O2-C3-C4 179°; C5-C6-C7-C8 110°; C6-C7-C8-O9 106°; C7-C8-C10-C11 178°; C10-C11-O12-H26 -1°; hydrogen bond O12-H···O9 1.67 Å, 0.10